Geometry (calculated, isolated molecules, Å, at the energy minimum):

C[C@H](O)C(=O)Cc1ccc([N+](=O)[O-])cc1, C10H11NO4:

26
C[C@H](O)C(=O)Cc1ccc([N+](=O)[O-])cc1
N 2.0294 1.4855 -3.4409
C 2.1678 0.9338 -1.0515
C -0.5962 1.2279 -0.8088
C -0.3139 -2.3696 1.0752
C 0.1662 0.8802 0.3082
H -0.5641 1.6933 -2.9162
C -1.6514 -0.2975 1.5554
C 0.0078 1.4260 -2.0419
H -1.6670 1.3389 -0.7105
O -2.6021 -2.4789 1.7853
C -1.4154 -1.7485 1.9248
H -0.5683 -2.2987 0.0188
C -0.4941 0.6736 1.6528
H 2.1436 0.4671 1.0348
O 3.2434 1.3559 -3.4963
H -0.2245 -3.4202 1.3399
H 3.2341 0.8286 -1.1727
C 1.3825 1.2751 -2.1397
C 1.5462 0.7355 0.1740
O 1.3141 1.7769 -4.3875
H 0.2412 0.3163 2.3726
H -1.0997 -1.7536 2.9769
H -3.2781 -1.8436 1.5137
H 0.6474 -1.8854 1.2410
H -0.9009 1.6192 2.0117
O -2.7480 0.0619 1.1810

Rotational constants (GHz): 1.451, 0.269, 0.261

CCC(=O)[C@H](O)C(=O)O, C5H8O4:

17
CCC(=O)[C@H](O)C(=O)O
H 0.0132 2.4420 1.8256
H -0.7402 -2.0110 1.3115
H 0.7842 1.2033 -0.8898
H -0.8119 1.7094 -0.4576
O 0.3888 -0.6397 -2.3825
C 0.1247 1.3412 -0.0309
C -0.8061 -1.0821 -0.3443
C -0.1507 -0.0142 0.5422
C 0.6965 2.3074 0.9901
O 0.5098 -2.6984 -1.5369
H 1.6373 1.9372 1.3906
C 0.0938 -1.4353 -1.5354
H 0.8751 3.2759 0.5292
H -1.7262 -0.6666 -0.7621
H 0.0998 -3.1207 -0.7627
O -1.0765 -2.2223 0.4236
O 0.0883 -0.3263 1.6893

Rotational constants (GHz): 2.594, 1.176, 0.892

CCC(=O)[C@H](O)C(C)(C)C, C8H16O2:

26
CCC(=O)[C@H](O)C(C)(C)C
H -1.5209 0.3753 2.7983
C -1.3352 -1.4400 0.7347
H -1.2317 1.6982 -0.7132
C -1.4788 0.6377 -0.6345
H -0.8059 -1.9701 -0.0571
H 3.0425 -0.8884 -2.1743
O 0.8422 -0.2071 2.2330
H -1.0483 -1.8765 1.6898
H -1.6705 1.8272 1.8007
H 0.6132 1.4051 1.0160
O 1.8267 -1.3783 0.0755
H -2.8958 0.5589 1.6979
H 1.2734 -1.0486 2.0367
C 0.4614 0.3217 0.9833
C 1.3708 -0.2644 -0.0887
H -2.5603 0.5424 -0.7338
C 2.2268 -0.2323 -2.4657
H 2.5701 0.4222 -3.2639
H 2.5385 1.2426 -0.9134
H -1.0259 0.1106 -1.4751
H 1.4243 -0.8568 -2.8562
H 0.9157 1.2373 -1.5403
C 1.7444 0.5818 -1.2782
C -1.0437 0.0580 0.7091
H -2.4042 -1.6041 0.5957
C -1.8289 0.7475 1.8236

Rotational constants (GHz): 1.968, 0.930, 0.799

CCC(=O)[C@H](O)C(C)C, C7H14O2:

23
CCC(=O)[C@H](O)C(C)C
H -0.6105 -1.6748 0.8560
H -2.0186 0.4509 -1.4380
C -0.7262 0.9386 0.3086
H 1.0742 1.8248 0.9875
H 1.8356 -0.6437 -2.5574
H -1.2245 1.4530 2.9944
C 0.2373 1.2702 1.4185
C 0.6293 -0.9106 -0.7717
H 0.3447 -2.8992 0.0223
O -1.2162 0.1736 -1.9024
C -0.4128 2.0311 2.5600
H 1.7856 -2.3021 -1.9526
C -0.1685 0.3823 -0.9927
H 0.5172 1.1409 -1.3942
O -1.9240 1.1056 0.4165
H 0.6616 0.3265 1.7718
H 0.3864 -1.6222 -2.7920
H -1.0853 -2.2148 -0.7539
H 0.3173 2.2458 3.3375
C -0.2308 -1.9853 -0.1188
C 1.1956 -1.3978 -2.0992
H -0.8323 2.9718 2.2096
H 1.4648 -0.6645 -0.1098

Rotational constants (GHz): 2.644, 1.006, 0.887

CCC(=O)[C@H](O)C=O, C5H8O3:

16
CCC(=O)[C@H](O)C=O
O 1.7513 -1.1926 0.0898
O 2.2194 -0.1342 -2.2780
H 0.2743 -0.2881 -2.8192
C -1.5175 1.2154 1.5312
H 0.0215 -0.2997 1.8304
H -2.3670 0.5512 1.6738
H -1.8018 1.9510 0.7823
O -1.5422 -0.2638 -0.8366
C -0.5100 -0.2912 -0.2057
H -1.3207 1.7317 2.4681
C 1.0715 -0.4527 -2.0832
H 0.2550 -2.0845 -1.0190
H 2.5156 -0.8649 -0.4050
C -0.2931 0.4375 1.0889
H 0.5799 1.0821 0.9563
C 0.6637 -1.0971 -0.7741

Rotational constants (GHz): 3.750, 1.260, 1.116

CCC(=O)[C@H](O)CC(=O)O, C6H10O4:

20
CCC(=O)[C@H](O)CC(=O)O
O 2.1649 -0.3171 0.1541
H 3.6116 -0.5530 -1.5775
H 0.2807 -1.2153 -2.1894
H -1.3722 -1.7086 -0.4158
C 0.6052 -1.5446 -1.2049
H -0.1808 0.8889 1.7694
H -2.4203 2.4529 0.3623
C -1.5199 2.3957 0.9706
H 0.7690 -2.6217 -1.2436
C -1.0732 0.9566 1.1430
C -0.4377 -1.2099 -0.1489
C 1.9144 -0.8831 -0.8857
O 2.8062 -0.9946 -1.8771
H 0.7550 -1.2969 1.3489
H -1.7266 2.8487 1.9381
H -1.8228 0.3467 1.6521
H -0.7515 2.9798 0.4697
C -0.7492 0.2912 -0.1674
O -0.7594 0.8819 -1.2258
O -0.0934 -1.6974 1.1279

Rotational constants (GHz): 2.167, 0.852, 0.783